**Reaction enthalpies from bond strengths, computed (isolated molecules, 298.15 K, bond dissociation enthalpies in kcal/mol, machine-learned potential, ±0.5 kcal/mol)**

CC(=O)c1cnc(F)nc1 + N -> CC(N)=O + Fc1ncccn1; broken C-C in CC(=O)c1cnc(F)nc1 99.6, N-H in N 107.2; formed C-N in CC(N)=O 98.0, C-H in Fc1ncccn1 116.1; ΔH 206.8 - 214.1 = -7.3 kcal/mol